# Bonds broken and formed (calculated, gas phase, 298.15 K, bond dissociation enthalpies in kJ/mol, from a machine-learned potential, ±3 kJ/mol)

NN(c1ccc2nncc(B(O)O)c2c1)C(F)F + ClCl -> Cl + NN(c1ccc2nncc(B(O)O)c2c1)C(F)(F)Cl; broken H-C in NN(c1ccc2nncc(B(O)O)c2c1)C(F)F 433, Cl-Cl in ClCl 242; formed H-Cl in Cl 431, C-Cl in NN(c1ccc2nncc(B(O)O)c2c1)C(F)(F)Cl 345; ΔH 675 - 776 = -101 kJ/mol

NNC(=NO)C1CC(C#CC(=O)O)(Sc2cncnc2)CCO1 + CCl -> C + NNC(=NO)C1(Cl)CC(C#CC(=O)O)(Sc2cncnc2)CCO1; broken H-C in NNC(=NO)C1CC(C#CC(=O)O)(Sc2cncnc2)CCO1 370, C-Cl in CCl 350; formed H-C in C 438, C-Cl in NNC(=NO)C1(Cl)CC(C#CC(=O)O)(Sc2cncnc2)CCO1 294; ΔH 720 - 732 = -12 kJ/mol

NNC1(C(=O)c2nnsn2)CNCN(C(=O)OC2CCOCC2)C1 + O -> NNC1(C(=O)c2nnsn2)CNCN(C(=O)O)C1 + OC1CCOCC1; broken C-O in NNC1(C(=O)c2nnsn2)CNCN(C(=O)OC2CCOCC2)C1 423, O-H in O 496; formed C-O in NNC1(C(=O)c2nnsn2)CNCN(C(=O)O)C1 449, O-H in OC1CCOCC1 443; ΔH 919 - 892 = 27 kJ/mol